# Proton affinities (calculated, gas phase, 298.15 K, from a machine-learned potential, ±0.5 kcal/mol)

## CN(C)c1cc(O)cnn1

ion formed	atom	proton affinity (kcal/mol)
CN(C)c1cc(O)cn[nH+]1	N	234.9
CN(C)c1cc(O)c[nH+]n1	N	231.4
C[NH+](C)c1cc(O)cnn1	N	217.9
CN(C)c1cc([OH2+])cnn1	O	170.0

## NCc1cc(-c2ccc(N)cc2)n[nH]1

ion formed	atom	proton affinity (kcal/mol)
NCc1cc(-c2ccc(N)cc2)[nH+][nH]1	N	232.6
NCc1cc(-c2ccc([NH3+])cc2)n[nH]1	N	216.6
Nc1ccc(-c2cc(C[NH3+])[nH]n2)cc1	N	214.7

## CC(=O)CCC(Cl)c1ccco1

ion formed	atom	proton affinity (kcal/mol)
CC(=[OH+])CCC(Cl)c1ccco1	O	206.4

## CN=C(CCCO)S(C)=O

ion formed	atom	proton affinity (kcal/mol)
C[NH+]=C(CCCO)S(C)=O	N	229.1
CN=C(CCCO)S(C)=[OH+]	O	224.2

## C#CC1CN1CC(=O)O

ion formed	atom	proton affinity (kcal/mol)
C#CC1C[NH+]1CC(=O)O	N	220.2

## C=CCC(C=C)C=O

ion formed	atom	proton affinity (kcal/mol)
C=CCC(C=C)C=[OH+]	O	191.9

## CCOC1CCNCO1

ion formed	atom	proton affinity (kcal/mol)
CCOC1CC[NH2+]CO1	N	223.1

## C=Cc1cc[nH]c1SC

ion formed	atom	proton affinity (kcal/mol)
C=Cc1cc[nH]c1[SH+]C	S	199.0

## NCCc1cccc(Cc2ccccc2)c1

ion formed	atom	proton affinity (kcal/mol)
[NH3+]CCc1cccc(Cc2ccccc2)c1	N	229.9

## NCCC=NCCc1ccccc1

ion formed	atom	proton affinity (kcal/mol)
NCCC=[NH+]CCc1ccccc1	N	239.0
[NH3+]CCC=NCCc1ccccc1	N	238.3

## N#Cc1ccc(C2=CC(=O)C=CC2=O)cc1

ion formed	atom	proton affinity (kcal/mol)
N#Cc1ccc(C2=CC(=[OH+])C=CC2=O)cc1	O	194.8
[NH+]#Cc1ccc(C2=CC(=O)C=CC2=O)cc1	N	193.8
N#Cc1ccc(C2=CC(=O)C=CC2=[OH+])cc1	O	191.8